**Geometry and vibrations, computed (isolated molecules, Å, at the energy minimum)**

**C#CCCN(C=O)CC(=O)O, C7H9NO3**

Vibrational wavenumbers, cm⁻¹: 34, 52, 84, 106, 173, 198, 233, 285, 333, 340, 389, 436, 458, 560, 592, 653, 656, 670, 725, 833, 844, 883, 907, 964, 1008, 1023, 1029, 1067, 1175, 1220, 1267, 1293, 1331, 1369, 1372, 1400, 1420, 1445, 1468, 1482, 1492, 1499, 1706, 1831, 2180, 3052, 3053, 3060, 3069, 3098, 3119, 3151, 3461, 3465
Zero-point energy: 413 kJ/mol
Entropy at 298.15 K (vibrations below 60 cm^-1 counted as 60): 434.5 J/(mol K)
Rotational constants (GHz): 1.266, 1.019, 0.873

20
C7H9NO3
H -2.281 -0.876 0.098
H -1.086 -0.741 1.904
C -1.777 -0.053 -0.419
C 0.937 1.283 -1.305
H 1.774 -0.107 1.014
H 1.319 -1.194 2.319
H -0.838 2.337 -0.716
C -0.324 -0.052 1.542
O 2.115 1.447 -1.133
H -0.527 0.659 -2.337
H 0.410 2.197 0.545
O -2.084 0.298 -1.553
H 0.520 -3.492 -1.171
C 1.001 -0.798 1.354
C -0.104 1.675 -0.257
O 0.444 0.758 -2.424
C 0.660 -2.736 -0.439
N -0.811 0.536 0.310
H -0.201 0.738 2.283
C 0.853 -1.880 0.387

**C#CCCN(C=O)CC(C)=O, C8H11NO2**

Vibrational wavenumbers, cm⁻¹: 32, 45, 79, 87, 126, 129, 172, 225, 267, 319, 342, 363, 418, 438, 508, 553, 580, 652, 656, 663, 784, 833, 850, 926, 965, 1018, 1021, 1039, 1062, 1076, 1191, 1214, 1259, 1277, 1328, 1362, 1369, 1404, 1406, 1428, 1451, 1467, 1472, 1482, 1488, 1495, 1745, 1771, 2178, 3008, 3047, 3048, 3053, 3054, 3093, 3111, 3119, 3121, 3167, 3459
Zero-point energy: 468 kJ/mol
Entropy at 298.15 K (vibrations below 60 cm^-1 counted as 60): 457.7 J/(mol K)
Rotational constants (GHz): 1.202, 0.958, 0.786

22
C8H11NO2
C 1.937 -0.111 -0.029
H 3.004 -0.111 0.195
C 1.710 0.483 -1.343
O -0.730 -2.788 0.545
H -1.713 -2.100 -1.683
H -0.465 -1.002 2.232
C -1.037 -1.646 0.282
H 1.614 -1.154 -0.030
H -0.800 -0.579 -1.548
H -0.288 2.551 0.251
C -1.539 -1.222 -1.068
H 1.290 1.471 -3.340
H 1.518 1.706 1.048
O -2.139 1.715 0.329
H -1.966 -0.266 1.610
N -0.236 0.627 0.952
C 1.204 0.664 1.072
H -2.446 -0.629 -0.959
H 1.483 0.251 2.043
C 1.482 1.015 -2.400
C -0.948 -0.568 1.358
C -0.934 1.693 0.481

**C#CCCN(C=O)CCC#C, C9H11NO**

Vibrational wavenumbers, cm⁻¹: 36, 43, 59, 86, 138, 168, 173, 265, 310, 325, 330, 347, 408, 440, 549, 573, 639, 646, 653, 654, 663, 800, 837, 852, 919, 979, 1020, 1023, 1035, 1056, 1071, 1203, 1209, 1260, 1267, 1325, 1360, 1370, 1394, 1409, 1428, 1466, 1479, 1482, 1488, 1503, 1741, 2174, 2179, 3004, 3050, 3056, 3062, 3066, 3092, 3106, 3117, 3124, 3462, 3463
Zero-point energy: 469 kJ/mol
Entropy at 298.15 K (vibrations below 60 cm^-1 counted as 60): 456.6 J/(mol K)
Rotational constants (GHz): 1.737, 0.707, 0.568

22
C9H11NO
N 0.454 0.193 -0.087
C -0.023 -0.774 0.876
C -0.013 0.793 2.795
C -0.823 -2.440 -2.466
H 2.351 0.132 0.686
H -1.479 0.624 -0.689
H -0.266 1.847 -1.104
H -1.204 -0.929 2.666
H -0.639 -1.511 0.363
O 2.183 1.450 -0.855
C -0.825 -0.138 2.018
H 0.722 0.357 -2.780
C -0.298 0.175 -2.444
H 1.315 2.231 3.938
C -0.462 0.777 -1.048
H 0.841 -1.293 1.289
H -1.029 -3.481 -2.482
C 0.699 1.555 3.399
C -0.582 -1.259 -2.470
H -1.694 0.385 1.615
H -0.967 0.689 -3.135
C 1.739 0.620 -0.085

**C#CCCN(C=O)COC, C7H11NO2**

Vibrational wavenumbers, cm⁻¹: 43, 68, 78, 117, 154, 172, 206, 283, 298, 321, 348, 372, 450, 547, 578, 649, 659, 670, 838, 849, 942, 960, 1018, 1028, 1056, 1078, 1141, 1189, 1208, 1223, 1266, 1289, 1344, 1369, 1396, 1428, 1438, 1458, 1479, 1481, 1494, 1500, 1501, 1516, 1755, 2176, 3001, 3025, 3050, 3057, 3060, 3095, 3101, 3115, 3122, 3150, 3460
Zero-point energy: 459 kJ/mol
Entropy at 298.15 K (vibrations below 60 cm^-1 counted as 60): 435.1 J/(mol K)
Rotational constants (GHz): 1.537, 1.092, 0.991

21
C7H11NO2
C -0.744 1.267 1.751
C 1.404 -2.250 1.263
H 0.910 0.558 -2.231
H -0.499 0.203 1.769
H -1.822 1.383 1.869
H -0.226 1.770 2.561
C 1.625 -1.347 0.496
C -1.451 -1.006 -0.638
H -1.053 -1.972 -0.977
O -0.304 1.877 0.545
H -0.702 2.041 -1.403
N -0.612 0.030 -0.933
O -2.524 -0.899 -0.083
H 2.773 -0.406 -0.984
C 0.694 -0.224 -1.502
C 1.823 -0.266 -0.465
H -2.057 1.387 -0.428
H 1.222 -3.042 1.947
H 1.865 0.688 0.060
H 0.656 -1.174 -2.034
C -0.978 1.382 -0.582

**C#CCCN(C=O)CS, C6H9NOS**

Vibrational wavenumbers, cm⁻¹: 36, 49, 55, 127, 173, 240, 294, 310, 329, 342, 416, 470, 557, 640, 654, 662, 704, 788, 843, 868, 956, 1018, 1025, 1042, 1063, 1198, 1212, 1269, 1323, 1330, 1363, 1404, 1425, 1459, 1468, 1482, 1498, 1743, 2180, 2702, 3007, 3043, 3051, 3091, 3094, 3109, 3167, 3462
Zero-point energy: 369 kJ/mol
Entropy at 298.15 K (vibrations below 60 cm^-1 counted as 60): 424.5 J/(mol K)
Rotational constants (GHz): 2.287, 0.809, 0.656

18
C6H9NOS
S -0.868 2.337 2.040
H -1.931 0.036 0.285
C 0.130 1.643 0.683
H -0.283 2.056 -0.234
H -0.834 0.568 -1.919
C 1.247 -1.843 -2.316
H -0.044 1.909 3.004
H 1.157 1.970 0.799
H -1.799 -0.893 -1.966
C 0.987 -0.476 1.404
H 0.864 -1.565 1.331
C 0.274 -1.208 -1.998
C -0.892 -0.455 -1.547
C -1.004 -0.455 -0.020
N 0.108 0.206 0.623
H -1.042 -1.483 0.338
H 2.103 -2.398 -2.611
O 1.828 0.051 2.104

**C#CCCN(C=O)Cc1ccc(OC)cc1, C13H15NO2**

Vibrational wavenumbers, cm⁻¹: 17, 23, 46, 51, 88, 93, 144, 167, 188, 230, 258, 277, 309, 331, 347, 353, 380, 422, 423, 467, 521, 560, 575, 637, 641, 651, 698, 740, 765, 808, 826, 842, 847, 852, 944, 966, 979, 993, 1026, 1030, 1037, 1066, 1082, 1129, 1183, 1192, 1198, 1214, 1230, 1239, 1259, 1287, 1323, 1333, 1341, 1370, 1391, 1403, 1424, 1455, 1469, 1480, 1482, 1490, 1498, 1507, 1517, 1556, 1633, 1666, 1739, 2173, 2984, 3022, 3045, 3056, 3067, 3091, 3092, 3105, 3126, 3159, 3173, 3175, 3208, 3221, 3464
Zero-point energy: 669 kJ/mol
Entropy at 298.15 K (vibrations below 60 cm^-1 counted as 60): 532.2 J/(mol K)
Rotational constants (GHz): 1.026, 0.251, 0.220

31
C13H15NO2
H -0.881 -1.467 -3.086
C 1.067 -0.610 1.060
C -0.851 -0.009 -5.116
H -1.188 -3.498 3.553
H 2.138 -0.796 1.150
C -1.197 -2.437 3.538
H 2.703 0.731 2.490
C 0.828 1.334 -2.198
C -0.315 -0.770 -2.488
H -0.342 -2.043 -0.765
C 0.718 -0.232 -0.358
N 0.734 0.428 2.018
H 1.140 2.280 -2.618
O -0.134 0.872 -4.273
H -0.932 0.494 -6.073
C -1.215 -1.231 3.541
H -0.317 -0.952 -5.244
H -2.251 0.585 3.636
C -0.654 0.801 2.219
C -0.006 -1.095 -1.165
C 1.127 0.994 -0.893
H 0.552 -1.532 1.331
H -1.849 -0.207 -4.723
O 1.461 1.959 3.534
C 0.107 0.449 -3.005
C -1.227 0.230 3.516
H -0.645 0.619 4.352
C 1.686 1.079 2.724
H -0.716 1.887 2.260
H 1.679 1.691 -0.275
H -1.221 0.448 1.359